Geometry and vibrations of C#C[C@@H]1CCCS[C@@H]1C(=O)c1ccc(NO)c(C)c1, C15H17NO2S, computed (gas phase, Å, at the energy minimum)

36
C#C[C@@H]1CCCS[C@@H]1C(=O)c1ccc(NO)c(C)c1
O -1.370 0.861 0.841
C -3.965 -1.696 1.237
C -0.742 0.046 0.189
H 3.824 3.385 -0.177
H -2.264 -0.998 2.383
H -0.867 -1.499 -1.293
H -4.291 -2.634 0.783
C 3.473 0.594 -0.278
H -2.796 1.881 -3.429
C -2.623 -1.916 1.917
H -4.882 -0.492 -0.293
C 2.675 1.621 0.260
O 5.617 -0.299 -0.630
C -3.907 -0.595 0.184
H 1.129 -1.774 -0.803
C -2.863 0.198 -1.912
H 0.680 2.159 0.814
C -1.443 -1.149 -0.438
C -2.824 1.092 -2.720
H 5.232 1.380 0.296
C 3.291 2.930 0.659
H 3.541 -1.400 -1.046
C 2.908 -0.618 -0.658
C 0.728 0.183 0.010
H -4.705 -1.423 1.993
S -1.375 -2.517 0.756
H -3.665 0.356 0.653
C 1.318 1.390 0.400
C -2.880 -0.881 -0.922
N 4.836 0.876 -0.487
H 4.006 2.807 1.476
H 2.524 3.623 0.997
H -2.686 -2.689 2.682
H 6.014 -0.190 -1.498
C 1.541 -0.817 -0.519
H -3.188 -1.799 -1.430

Harmonic vibrations (cm^-1): 22, 27, 74, 82, 96, 107, 130, 133, 176, 186, 199, 202, 241, 261, 273, 296, 317, 329, 354, 359, 391, 445, 460, 481, 506, 515, 525, 544, 576, 642, 654, 657, 673, 695, 720, 754, 785, 803, 821, 848, 861, 876, 904, 924, 937, 958, 968, 1008, 1029, 1048, 1052, 1064, 1065, 1084, 1137, 1143, 1160, 1180, 1216, 1223, 1259, 1274, 1293, 1311, 1317, 1328, 1344, 1350, 1371, 1388, 1395, 1405, 1417, 1454, 1466, 1478, 1484, 1495, 1496, 1514, 1538, 1632, 1658, 1721, 2170, 3020, 3025, 3028, 3052, 3060, 3076, 3082, 3098, 3113, 3130, 3134, 3191, 3199, 3232, 3464, 3525, 3823
Zero-point energy: 183.0 kcal/mol
Entropy at 298.15 K (vibrations below 60 cm^-1 counted as 60): 577.2 J/(mol K)
Rotational constants (GHz): 0.687, 0.177, 0.164